Reaction thermochemistry (computed, isolated molecules, 298.15 K, ±0.4 to 1 kcal/mol)

reaction,type,heat of reaction (kcal/mol)
COC(=O)c1cccnc1C(=O)OC + ClCl = COC(=O)c1cc(Cl)cnc1C(=O)OC + Cl,chlorination of the aromatic ring,-27.7
COC(=O)c1cccnc1C(=O)OC + ClCl = COC(=O)c1cccnc1C(=O)OCCl + Cl,chlorination of a saturated carbon,-28.8
COC(=O)c1cccnc1C(=O)OC + ClCl = COC(=O)c1ncccc1C(=O)OCCl + Cl,chlorination of a saturated carbon,-27.2
COC(=O)c1cccnc1C(=O)OC + O[N+](=O)[O-] = COC(=O)c1cc([N+](=O)[O-])cnc1C(=O)OC + O,nitration of the aromatic ring with nitric acid,-26.8
C#Cc1ccc(CCCc2ncsn2)nn1 + O[N+](=O)[O-] = C#Cc1nnc(CCCc2ncsn2)cc1[N+](=O)[O-] + O,nitration of the aromatic ring with nitric acid,-22.7
C#Cc1ccc(CCCc2ncsn2)nn1 + [H][H] = C=Cc1ccc(CCCc2ncsn2)nn1,hydrogenation of the C#C bond to C=C,-43.9
C#Cc1ccc(CCCc2ncsn2)nn1 + ClCl = C#Cc1cc(Cl)c(CCCc2ncsn2)nn1 + Cl,chlorination of the aromatic ring,-28.2
C#Cc1ccc(CCCc2ncsn2)nn1 + O[N+](=O)[O-] = C#Cc1ccc(CCCc2nsc([N+](=O)[O-])n2)nn1 + O,nitration of the aromatic ring with nitric acid,-22.6
CC(CCCO)OC(=O)CCl = C=CCC(C)OC(=O)CCl + O,loss of water,9.6
CC(CCCO)OC(=O)CCl + C = CCC(C)OC(=O)CCl + CCO,exchange of groups with methane,3.6
CC(CCCO)OC(=O)CCl + ClCl = CC(CCCO)OC(=O)C(Cl)Cl + Cl,chlorination of a saturated carbon,-23.8
CC(CCCO)OC(=O)CCl + C = CC(=O)OC(C)CCCO + CCl,exchange of groups with methane,0.1
NCc1c[nH]c([N+](=O)[O-])n1 + ClCl = NCc1nc([N+](=O)[O-])[nH]c1Cl + Cl,chlorination of the aromatic ring,-25.1
NCc1c[nH]c([N+](=O)[O-])n1 + 3 [H][H] = NCc1c[nH]c(N)n1 + 2 O,reduction of the nitro group with hydrogen,-114.9
NCc1c[nH]c([N+](=O)[O-])n1 + O[N+](=O)[O-] = NCc1nc([N+](=O)[O-])[nH]c1[N+](=O)[O-] + O,nitration of the aromatic ring with nitric acid,-24.2
NCc1c[nH]c([N+](=O)[O-])n1 + ClCl = NC(Cl)c1c[nH]c([N+](=O)[O-])n1 + Cl,chlorination of a saturated carbon,-33.2
CSCC(N)CN(C)C + ClCl = CSCC(N)C(Cl)N(C)C + Cl,chlorination of a saturated carbon,-36.8
CSCC(N)CN(C)C + OO = CN(C)CC(N)CS(C)=O + O,oxidation of the sulfur atom with hydrogen peroxide,-53.5
CSCC(N)CN(C)C + C = CC(N)CN(C)C + CSC,exchange of groups with methane,3.0
CSCC(N)CN(C)C + ClCl = CN(C)CC(N)CSCCl + Cl,chlorination of a saturated carbon,-28.1
CC(CCN(C)C)c1ccccc1 + ClCl = CC(CCN(C)C)c1cccc(Cl)c1 + Cl,chlorination of the aromatic ring,-30.0
CC(CCN(C)C)c1ccccc1 + C = CC + CN(C)CCCc1ccccc1,exchange of groups with methane,3.8
CC(CCN(C)C)c1ccccc1 + O[N+](=O)[O-] = CC(CCN(C)C)c1ccc([N+](=O)[O-])cc1 + O,nitration of the aromatic ring with nitric acid,-30.3
CC(CCN(C)C)c1ccccc1 + ClCl = CC(CCN(C)CCl)c1ccccc1 + Cl,chlorination of a saturated carbon,-33.6
ON=Cc1cccs1 + O[N+](=O)[O-] = O=[N+]([O-])c1ccsc1C=NO + O,nitration of the aromatic ring with nitric acid,-26.9
ON=Cc1cccs1 + ClCl = ON=Cc1ccc(Cl)s1 + Cl,chlorination of the aromatic ring,-25.9
ON=Cc1cccs1 + C = C=NO + Cc1cccs1,exchange of groups with methane,8.6
ON=Cc1cccs1 + ClCl = ON=Cc1sccc1Cl + Cl,chlorination of the aromatic ring,-28.0
CNC[N+](=O)[O-] + ClCl = CNC(Cl)[N+](=O)[O-] + Cl,chlorination of a saturated carbon,-25.9
CNC[N+](=O)[O-] + 3 [H][H] = CNCN + 2 O,reduction of the nitro group with hydrogen,-101.1
CNC[N+](=O)[O-] + ClCl = O=[N+]([O-])CNCCl + Cl,chlorination of a saturated carbon,-29.9
COc1c(C#N)cnn1C#N + O = COc1c(C#N)cnn1C(N)=O,addition of water to the C≡N bond,-37.6
COc1c(C#N)cnn1C#N + ClCl = N#Cc1cnn(C#N)c1OCCl + Cl,chlorination of a saturated carbon,-26.8
COc1c(C#N)cnn1C#N + ClCl = COc1c(C#N)c(Cl)nn1C#N + Cl,chlorination of the aromatic ring,-25.7
O=CC(NC(=O)c1ccccc1)C(F)(F)F + OO = O=C(NC(C(=O)O)C(F)(F)F)c1ccccc1 + O,oxidation of the C(=O)-H group with hydrogen peroxide,-86.4
O=CC(NC(=O)c1ccccc1)C(F)(F)F + O = O=C(NC(C(O)O)C(F)(F)F)c1ccccc1,hydration of the carbonyl group,-10.2
O=CC(NC(=O)c1ccccc1)C(F)(F)F + ClCl = O=CC(Cl)(NC(=O)c1ccccc1)C(F)(F)F + Cl,chlorination of a saturated carbon,-22.5
O=CC(NC(=O)c1ccccc1)C(F)(F)F + C = CC=O + O=C(NCC(F)(F)F)c1ccccc1,exchange of groups with methane,1.1
CN(C)C(N)C(=O)NCCc1ccccc1 + ClCl = CN(C)C(N)(Cl)C(=O)NCCc1ccccc1 + Cl,chlorination of a saturated carbon,-32.5
CN(C)C(N)C(=O)NCCc1ccccc1 + C = CCNC(=O)C(N)N(C)C + Cc1ccccc1,exchange of groups with methane,4.0
CN(C)C(N)C(=O)NCCc1ccccc1 + O = CN(C)C(N)C(=O)O + NCCc1ccccc1,hydrolysis of the C(=O)-N bond,11.7
CN(C)C(N)C(=O)NCCc1ccccc1 + O[N+](=O)[O-] = CN(C)C(N)C(=O)NCCc1cccc([N+](=O)[O-])c1 + O,nitration of the aromatic ring with nitric acid,-30.9